Isomers, computed (gas phase, 298.15 K)

C4H4ClN3O (±0.018 eV):

isomer: enthalpy above the lowest of these (eV)
- O/N=C\n1cc(Cl)cn1: 3.128
- NC(=O)c1cc(Cl)[nH]n1: 0.609
- NC(=O)c1c[nH]c(Cl)n1: 0.000

C6H9NO4 (±0.009 eV):

- CC(=O)OC[C@@H](O)[C@H](O)C#N: 0.091
- CC(=O)OC[C@@H](O)[C@@H](O)C#N: 0.000

C6H13N3 (±0.018 eV):

- C1C[C@@H]2NNC[C@@H]2CN1: 0.726
- C1C[C@@H]2CNCN[C@@H]2N1: 0.000

C8H12N2O (±0.02 eV):

- CC(=O)c1ccc(N(C)C)[nH]1: 0.000
- NCNc1cccc(CO)c1: 0.003
- CC(=O)C1CCN(C#N)CC1: 0.215